Calculated geometry and vibrations (gas phase, Å, at the energy minimum):

**O=C(O[C@@H]1CCN1)[C@@H]1CCO[C@]2(C#Cc3ccnnc3)CNO[C@@H]12, C16H18N4O4**

42
O=C(O[C@@H]1CCN1)[C@@H]1CCO[C@]2(C#Cc3ccnnc3)CNO[C@@H]12 C16H18N4O4
C -2.597 3.378 -1.794
C -1.751 -3.580 -0.792
N 2.499 -0.412 -1.617
H 4.020 -0.313 -0.147
H -3.447 -4.647 -1.592
H 0.317 4.036 -1.603
H 1.567 1.855 2.614
H 0.025 1.208 3.159
C -1.556 3.672 -0.712
N -2.674 -5.654 0.001
C 1.600 0.621 0.233
O -1.152 2.377 -0.165
C 0.382 1.039 1.026
H 3.465 -1.955 -0.567
H 0.786 -1.088 2.924
H -1.003 2.503 -3.045
H -1.789 -2.763 -1.498
C -0.845 -4.745 1.058
N -1.749 -5.710 0.962
C -1.417 3.479 -2.787
H -1.763 4.326 0.130
C 3.157 -0.926 -0.402
H 2.409 1.328 0.461
O 0.542 3.432 0.869
C -2.669 -4.624 -0.842
C -0.789 -3.635 0.201
C 1.058 -1.783 0.525
H -3.309 4.189 -1.907
H -0.429 0.331 0.859
H 1.938 -1.172 -1.993
H -1.572 4.068 -3.687
C 0.211 -2.631 0.365
H -0.126 -4.857 1.858
C 2.096 -0.752 0.679
C 1.529 -0.285 2.881
C 0.865 1.031 2.486
N -0.674 4.187 -1.723
C -0.055 2.419 0.596
H -3.106 2.425 -1.705
O 1.427 0.505 -1.157
H 1.997 -0.195 3.857
O 2.584 -0.681 1.992

Harmonic vibrations (cm^-1): 10, 14, 18, 32, 44, 71, 85, 112, 118, 133, 141, 159, 199, 220, 230, 252, 289, 302, 328, 358, 373, 374, 393, 427, 468, 505, 512, 526, 544, 557, 582, 655, 673, 678, 694, 720, 757, 760, 771, 787, 807, 850, 864, 868, 889, 914, 937, 939, 940, 951, 961, 970, 995, 1002, 1004, 1014, 1041, 1049, 1069, 1072, 1097, 1100, 1112, 1127, 1137, 1149, 1160, 1169, 1170, 1198, 1204, 1213, 1221, 1238, 1263, 1264, 1275, 1293, 1303, 1312, 1315, 1326, 1348, 1358, 1366, 1369, 1378, 1390, 1410, 1413, 1438, 1451, 1479, 1480, 1492, 1508, 1510, 1531, 1575, 1624, 1778, 2289, 3000, 3026, 3048, 3058, 3078, 3090, 3104, 3112, 3115, 3123, 3131, 3146, 3172, 3194, 3196, 3212, 3465, 3574
Zero-point energy: 9.155 eV
Entropy at 298.15 K (vibrations below 60 cm^-1 counted as 60): 630.5 J/(mol K)
Rotational constants (GHz): 0.318, 0.141, 0.117

**O=C(O[C@@H]1CCN1)c1ccncc1CCCc1ccncn1, C16H18N4O2**

40
O=C(O[C@@H]1CCN1)c1ccncc1CCCc1ccncn1 C16H18N4O2
C -1.171 -0.844 -0.055
C 3.665 0.499 1.483
N 1.809 -0.307 2.074
C 0.349 1.867 0.654
H -0.998 -0.662 1.009
H 1.064 -4.927 -0.031
O -0.231 1.784 1.709
C -0.245 2.344 -0.628
C -2.012 2.622 -2.190
H 0.605 4.109 -3.388
C 2.249 1.024 1.692
H -2.637 -0.371 -1.553
H -2.815 -4.825 -1.366
H 4.482 1.110 1.849
N -1.266 3.324 -3.040
H 3.474 -1.697 1.997
H -2.385 1.438 0.906
H 2.143 1.781 2.470
C 0.171 -4.349 -0.236
C -2.485 -0.215 -0.483
O 1.641 1.527 0.501
H 0.973 -2.447 0.405
C -1.063 -2.323 -0.294
C -1.958 -4.297 -0.969
H -3.557 1.640 -0.387
C 0.129 -2.990 0.001
N -0.875 -5.026 -0.727
N -2.114 -2.983 -0.782
H -3.040 2.453 -2.492
C -2.553 1.283 -0.157
H -3.308 -0.723 0.019
H 1.595 3.250 -1.279
C 0.006 3.538 -2.692
H -0.331 -0.372 -0.571
C -1.582 2.103 -0.964
C 3.215 -0.700 2.344
C 0.557 3.064 -1.513
H 3.827 0.226 0.445
H 1.161 -0.338 2.850
H 3.509 -0.590 3.388

Harmonic vibrations (cm^-1): 19, 28, 30, 50, 63, 72, 92, 103, 126, 129, 152, 183, 204, 218, 236, 288, 358, 373, 374, 387, 404, 424, 466, 500, 545, 588, 600, 628, 654, 686, 696, 729, 742, 779, 789, 796, 828, 840, 850, 866, 870, 879, 904, 952, 954, 972, 986, 994, 997, 1006, 1007, 1021, 1047, 1062, 1082, 1090, 1100, 1103, 1120, 1149, 1159, 1165, 1177, 1195, 1217, 1218, 1220, 1241, 1259, 1265, 1274, 1276, 1306, 1316, 1326, 1334, 1354, 1360, 1372, 1386, 1408, 1411, 1428, 1440, 1473, 1490, 1495, 1502, 1512, 1524, 1537, 1597, 1605, 1633, 1634, 1777, 3030, 3048, 3049, 3059, 3068, 3073, 3101, 3103, 3110, 3130, 3156, 3172, 3172, 3181, 3185, 3191, 3217, 3547
Zero-point energy: 8.906 eV
Entropy at 298.15 K (vibrations below 60 cm^-1 counted as 60): 603.3 J/(mol K)
Rotational constants (GHz): 0.322, 0.222, 0.150

**O=C(O[C@@H]1CCN[C@H](B(O)O)C1)N1CCCCCC1, C12H23BN2O4**

42
O=C(O[C@@H]1CCN[C@H](B(O)O)C1)N1CCCCCC1 C12H23BN2O4
C -3.553 1.480 -0.422
C 2.577 -2.052 1.330
H 5.247 -0.476 3.154
C -3.171 -1.083 -2.298
O 0.316 0.500 -0.280
H -4.141 1.852 -1.264
N 3.401 -1.118 2.096
H 5.418 2.785 2.426
C 1.267 -1.436 0.842
C -2.322 0.123 -2.683
C -3.977 0.041 -0.117
H -3.792 2.131 0.421
H 2.615 1.688 0.267
B 4.658 1.028 2.157
C 3.657 0.118 1.337
H -2.505 -1.812 -1.834
H 2.379 -2.931 1.943
H 3.169 -2.383 0.473
O 0.077 -0.935 -2.016
C -4.336 -0.760 -1.369
H -1.514 1.604 0.239
H 0.719 -2.142 0.219
O 5.440 0.469 3.119
H -3.186 -0.467 0.443
H 1.794 1.146 1.726
C 1.545 -0.167 0.055
H -5.092 -0.196 -1.924
N -1.530 0.607 -1.561
H -1.635 -0.148 -3.481
H -2.944 0.947 -3.036
H 2.059 -0.421 -0.873
H 0.640 -1.179 1.702
C -0.349 -0.018 -1.340
O 4.748 2.358 1.887
C -2.062 1.649 -0.697
C 2.375 0.808 0.863
H -4.811 -1.697 -1.070
H 2.894 -0.872 2.941
H -4.854 0.065 0.532
H -1.878 2.634 -1.137
H -3.558 -1.546 -3.209
H 4.211 -0.196 0.440

Harmonic vibrations (cm^-1): 22, 25, 49, 54, 77, 102, 114, 143, 149, 184, 202, 218, 265, 273, 305, 310, 322, 368, 380, 403, 430, 438, 475, 485, 491, 508, 546, 576, 618, 650, 660, 725, 768, 782, 802, 819, 830, 841, 867, 871, 899, 901, 912, 944, 966, 985, 997, 1006, 1025, 1029, 1054, 1068, 1072, 1074, 1110, 1130, 1135, 1137, 1144, 1169, 1192, 1207, 1223, 1227, 1243, 1274, 1280, 1293, 1302, 1314, 1318, 1340, 1350, 1361, 1369, 1380, 1381, 1388, 1396, 1399, 1404, 1409, 1420, 1424, 1451, 1471, 1478, 1486, 1490, 1491, 1495, 1498, 1499, 1504, 1509, 1520, 1749, 2974, 3014, 3017, 3023, 3024, 3028, 3036, 3038, 3039, 3055, 3067, 3069, 3074, 3078, 3088, 3095, 3098, 3102, 3124, 3143, 3468, 3756, 3853
Zero-point energy: 10.024 eV
Entropy at 298.15 K (vibrations below 60 cm^-1 counted as 60): 578.5 J/(mol K)
Rotational constants (GHz): 0.885, 0.149, 0.142

**O=C(O[C@@H]1CCN[C@@H](S)C1)c1ccccc1CCO, C14H19NO3S**

38
O=C(O[C@@H]1CCN[C@@H](S)C1)c1ccccc1CCO C14H19NO3S
C 0.221 4.120 -0.996
O -3.757 2.869 0.947
H 0.448 -2.415 -1.681
H -2.197 1.825 -0.881
H 3.514 3.357 -0.803
C 1.596 4.297 -1.052
O 0.916 -0.467 -0.040
C 1.373 -3.997 1.047
C 0.503 -1.791 0.349
H -1.598 -3.273 1.553
C -0.017 0.497 0.066
C -1.852 2.809 -0.574
H 2.220 -2.089 1.604
H -0.167 -1.691 1.203
H -1.817 2.452 1.549
C 1.749 -2.555 0.738
H 2.005 5.259 -1.327
C -0.210 -2.464 -0.811
C 0.513 1.829 -0.339
S -1.928 -4.175 0.624
H 0.567 -5.573 0.032
H -2.286 3.547 -1.249
H 0.720 -4.028 1.931
C 1.899 2.007 -0.413
H -2.189 4.121 1.105
C 2.442 3.234 -0.759
N 0.739 -4.590 -0.124
H -1.139 -1.945 -1.036
H 2.544 1.171 -0.191
H -0.849 -4.418 -1.422
H -3.911 1.926 0.856
C -0.486 -3.936 -0.516
H -0.436 4.945 -1.238
H 2.265 -4.576 1.279
H 2.456 -2.536 -0.093
C -2.360 3.078 0.841
O -1.141 0.279 0.459
C -0.352 2.897 -0.640

Harmonic vibrations (cm^-1): 16, 31, 36, 53, 74, 91, 117, 138, 154, 162, 182, 226, 256, 269, 303, 315, 329, 353, 371, 400, 412, 439, 458, 465, 506, 526, 552, 614, 622, 645, 679, 721, 765, 784, 796, 819, 823, 846, 864, 890, 899, 907, 949, 959, 981, 996, 1009, 1022, 1053, 1067, 1074, 1084, 1086, 1110, 1117, 1149, 1153, 1173, 1178, 1181, 1205, 1226, 1254, 1289, 1289, 1297, 1307, 1321, 1329, 1330, 1338, 1343, 1358, 1402, 1402, 1415, 1419, 1420, 1480, 1481, 1494, 1499, 1500, 1514, 1517, 1526, 1622, 1649, 1759, 2714, 2966, 3048, 3050, 3052, 3063, 3075, 3086, 3099, 3099, 3109, 3128, 3128, 3175, 3192, 3206, 3224, 3546, 3835
Zero-point energy: 8.619 eV
Entropy at 298.15 K (vibrations below 60 cm^-1 counted as 60): 581.9 J/(mol K)
Rotational constants (GHz): 0.561, 0.177, 0.142

**O=C(O[C@@H]1CCNC1)[C@@H]1C[C@H]2SCCC[C@@H]2CS1, C13H21NO2S2**

39
O=C(O[C@@H]1CCNC1)[C@@H]1C[C@H]2SCCC[C@@H]2CS1 C13H21NO2S2
C -2.478 0.888 0.360
H 1.338 -2.334 -1.183
H -0.862 2.975 -0.644
S -1.876 3.062 1.967
H -4.687 0.888 3.063
H 2.248 -2.971 0.186
O 1.062 -0.269 0.710
H 3.412 -0.889 0.260
C 3.079 -1.148 -0.741
C -3.406 0.320 1.435
C -4.027 1.375 2.341
H -3.039 1.584 -0.272
H 3.019 -2.096 -3.365
H 0.472 2.737 0.481
C 1.209 0.224 -0.384
H -4.638 2.059 1.748
H 3.784 -3.882 -1.202
C -2.973 2.173 3.091
C 4.213 -1.287 -1.750
S -0.995 0.281 -1.923
C -1.973 -0.262 -0.507
H -1.386 -0.962 0.092
N 3.077 -3.374 -1.720
H -0.762 0.973 1.645
H 5.129 -1.568 -1.229
H -2.835 -0.388 2.047
C -1.305 1.647 0.981
O 2.217 -0.086 -1.208
C 2.342 -2.508 -0.793
C -0.336 2.226 -0.049
H -3.426 2.934 3.725
H 4.389 -0.353 -2.280
C 0.273 1.220 -1.021
H -4.198 -0.255 0.949
H 4.555 -2.946 -3.167
H -2.813 -0.807 -0.939
H 0.822 1.748 -1.799
H -2.374 1.518 3.727
C 3.748 -2.448 -2.633

Harmonic vibrations (cm^-1): 20, 34, 48, 69, 90, 100, 125, 159, 182, 216, 246, 269, 274, 297, 310, 326, 331, 355, 398, 419, 446, 472, 528, 553, 615, 666, 693, 705, 736, 763, 767, 800, 827, 838, 858, 875, 880, 891, 897, 923, 932, 946, 949, 986, 1000, 1025, 1029, 1048, 1060, 1073, 1100, 1109, 1115, 1129, 1136, 1147, 1179, 1194, 1210, 1215, 1225, 1232, 1243, 1267, 1274, 1293, 1308, 1318, 1325, 1325, 1337, 1344, 1347, 1359, 1370, 1385, 1391, 1396, 1401, 1416, 1464, 1469, 1471, 1480, 1485, 1485, 1492, 1495, 1511, 1768, 3007, 3023, 3029, 3030, 3038, 3041, 3050, 3052, 3058, 3061, 3065, 3080, 3083, 3097, 3098, 3106, 3112, 3120, 3127, 3136, 3513
Zero-point energy: 9.124 eV
Entropy at 298.15 K (vibrations below 60 cm^-1 counted as 60): 556.3 J/(mol K)
Rotational constants (GHz): 0.844, 0.164, 0.159

**O=C(O[C@@H]1CCNC1)[C@H]1C[C@@H]2SCCC[C@H]2CS1, C13H21NO2S2**

39
O=C(O[C@@H]1CCNC1)[C@H]1C[C@@H]2SCCC[C@H]2CS1 C13H21NO2S2
H -0.711 3.266 3.102
C 0.493 1.497 2.948
O 0.333 0.164 2.401
S 1.833 -1.825 0.051
H -1.499 1.987 2.174
H -0.549 1.024 6.043
H 1.218 0.299 4.580
H 1.760 1.972 4.648
N -1.473 1.725 4.281
C -0.145 -0.947 -4.840
H -0.240 2.708 5.637
H 1.209 2.029 2.329
H 0.711 -2.401 -2.602
H -1.794 0.774 4.142
H 0.933 0.463 -3.629
S -2.028 -1.407 -2.878
C -0.349 1.706 5.221
H -0.938 -2.677 -0.622
C -0.885 -1.596 -0.474
C 0.172 -1.336 0.597
C 0.229 0.098 1.066
H -0.660 0.157 -1.700
C -0.631 -0.928 -1.823
O 0.211 1.066 0.344
C 0.708 -1.316 -2.452
C 0.915 1.330 4.409
H 2.816 -1.224 -1.982
H -1.580 0.537 -4.199
C 0.918 -0.619 -3.798
H -0.025 -1.964 1.463
C -0.868 2.187 3.035
H -2.289 -0.785 -5.126
C 1.864 -0.947 -1.527
H 0.091 -0.429 -5.772
H -1.857 -1.269 -0.097
H -0.139 -2.019 -5.049
H 1.903 -0.890 -4.184
H 1.875 0.127 -1.339
C -1.534 -0.539 -4.380

Harmonic vibrations (cm^-1): 15, 32, 50, 52, 92, 101, 128, 165, 170, 215, 233, 260, 278, 299, 311, 326, 332, 352, 387, 426, 440, 466, 524, 541, 648, 695, 704, 729, 751, 765, 770, 796, 819, 828, 856, 874, 881, 892, 898, 921, 942, 949, 954, 975, 1000, 1003, 1025, 1045, 1052, 1071, 1100, 1109, 1115, 1132, 1134, 1147, 1178, 1192, 1210, 1213, 1229, 1244, 1249, 1258, 1267, 1274, 1307, 1318, 1325, 1326, 1334, 1337, 1345, 1358, 1377, 1384, 1389, 1394, 1400, 1412, 1464, 1470, 1471, 1481, 1485, 1489, 1492, 1495, 1516, 1770, 3008, 3023, 3027, 3030, 3038, 3044, 3047, 3054, 3061, 3064, 3077, 3080, 3081, 3099, 3103, 3107, 3116, 3123, 3136, 3139, 3504
Zero-point energy: 9.124 eV
Entropy at 298.15 K (vibrations below 60 cm^-1 counted as 60): 558.2 J/(mol K)
Rotational constants (GHz): 0.759, 0.167, 0.153